Bond dissociation enthalpies, computed (gas phase, 298.15 K, ±0.5 kcal/mol)

**c1ncc(C2CO2)[nH]1**

bond,radicals formed,bond dissociation enthalpy (kcal/mol)
C-C,[c]1cnc[nH]1 + [CH]1CO1,117.7
C-H,[c]1nc[nH]c1C1CO1 + [H],117.6
C-H,[c]1ncc(C2CO2)[nH]1 + [H],116.9
C-H,[CH]1OC1c1cnc[nH]1 + [H],103.1
C-H,c1ncc([C]2CO2)[nH]1 + [H],98.2
N-H,C1=NC=C(C2CO2)[N]1 + [H],93.9

**C#Cc1ccc(-c2ccccc2)[nH]1**

bond,radicals formed,bond dissociation enthalpy (kcal/mol)
C-C,[C]#C + [c]1ccc(-c2ccccc2)[nH]1,148.1
C-C,C#Cc1cc[c][nH]1 + [c]1ccccc1,126.5
C-H,C#Cc1[c]cc(-c2ccccc2)[nH]1 + [H],120.1
C-H,[C]#Cc1ccc(-c2ccccc2)[nH]1 + [H],119.5
C-H,C#Cc1c[c]c(-c2ccccc2)[nH]1 + [H],119.3
C-H,C#Cc1ccc(-c2cc[c]cc2)[nH]1 + [H],113.1
C-H,C#Cc1ccc(-c2c[c]ccc2)[nH]1 + [H],112.6
C-H,C#Cc1ccc(-c2[c]cccc2)[nH]1 + [H],111.6
N-H,C#CC1=CC=C(c2ccccc2)[N]1 + [H],87.1

**C#Cc1ccc(Br)[nH]1**

bond,radicals formed,bond dissociation enthalpy (kcal/mol)
C-C,[C]#C + Brc1cc[c][nH]1,147.8
C-H,[C]#Cc1ccc(Br)[nH]1 + [H],121.9
C-H,C#Cc1c[c]c(Br)[nH]1 + [H],120.8
C-H,C#Cc1[c]cc(Br)[nH]1 + [H],120.1
N-H,C#CC1=CC=C(Br)[N]1 + [H],88.5
C-Br,C#Cc1cc[c][nH]1 + [Br],86.7

**C#Cc1ccc(C#C)[nH]1**

bond,radicals formed,bond dissociation enthalpy (kcal/mol)
C-C,[C]#C + C#Cc1cc[c][nH]1,147.6
C-H,[C]#Cc1ccc(C#C)[nH]1 + [H],121.9
C-H,C#Cc1[c]cc(C#C)[nH]1 + [H],120.3
N-H,C#CC1=CC=C(C#C)[N]1 + [H],91.5